Isomers of C13H14N2O2 (calculated, gas phase, 298.15 K, from a machine-learned potential, ±0.7 kcal/mol)

isomer: ΔH relative to the lowest isomer listed (kcal/mol)
COC(=O)c1cccn1CNc1ccccc1: 0.0
N[C@H](C(=O)NCc1ccccc1)c1ccco1: 5.5
N#Cc1ccc([C@@H]2CC[C@@H]([N+](=O)[O-])CC2)cc1: 52.6
N#CC[C@H]1CC[C@@H](c2ccc([N+](=O)[O-])cc2)C1: 59.4
C=Cc1ccc([N+](=O)[O-])cc1/C=C/N1CCC1: 105.4